Computed conformers (gas phase, atoms numbered as in the SMILES, hydrogens last, from a machine-learned potential, ±0.004 eV)

C=C(C)CC(=O)/C=C(\O)c1ccc(N)cc1

conformer: shape | relative energy (eV)
1: C1-C2-C4-C5 118°; C2-C4-C5-O6 119°; C4-C5-C7-C8 180°; C7-C8-O9-H25 0°; C7-C8-C10-C11 -171°; hydrogen bond O9-H···O6 1.62 Å | 0.000
2: C1-C2-C4-C5 119°; C2-C4-C5-O6 121°; C4-C5-C7-C8 179°; C7-C8-O9-H25 0°; C7-C8-C10-C11 180°; hydrogen bond O9-H···O6 1.61 Å | 0.000
3: C1-C2-C4-C5 116°; C2-C4-C5-O6 142°; C4-C5-C7-C8 -179°; C7-C8-O9-H25 0°; C7-C8-C10-C11 10°; hydrogen bond O9-H···O6 1.61 Å | 0.004
4: C1-C2-C4-C5 -111°; C2-C4-C5-O6 84°; C4-C5-C7-C8 178°; C7-C8-O9-H25 0°; C7-C8-C10-C11 170°; hydrogen bond O9-H···O6 1.60 Å | 0.055

CNc1cc(S)cc2ccccc12

1: C1-N2-C3-C4 11°; C4-C5-S6-H19 -176° | 0.000
2: C1-N2-C3-C4 11°; C4-C5-S6-H19 13° | 0.010
3: C1-N2-C3-C4 106°; C4-C5-S6-H19 34° | 0.143

CCOc1nn(C(F)(F)F)c2c1CCC2

1: C1-C2-O3-C4 178°; C2-O3-C4-N5 -1°; N5-N6-C7-F8 -170° | 0.000
2: C1-C2-O3-C4 -80°; C2-O3-C4-N5 -1°; N5-N6-C7-F8 -70° | 0.024
3: C1-C2-O3-C4 180°; C2-O3-C4-N5 -175°; N5-N6-C7-F8 70° | 0.156
4: C1-C2-O3-C4 73°; C2-O3-C4-N5 -166°; N5-N6-C7-F8 70° | 0.165